# Calculated geometry (gas phase, Å, at the energy minimum)

## COc1cccc(/C=C\c2ccncc2)c1, C14H13NO

Rotational constants (GHz): 0.829, 0.399, 0.311

29
C14H13NO
C -0.641 -0.660 2.902
O -0.397 -1.931 2.327
C 0.248 -1.950 1.133
C 0.442 -3.212 0.565
C 1.103 -3.323 -0.646
C 1.564 -2.188 -1.310
C 1.348 -0.927 -0.761
C 1.825 0.267 -1.480
C 1.229 1.468 -1.564
C -0.096 1.843 -1.041
C -0.288 3.070 -0.409
C -1.548 3.399 0.076
N -2.619 2.611 -0.042
C -2.436 1.448 -0.677
C -1.218 1.024 -1.187
C 0.706 -0.813 0.480
H -1.198 -0.847 3.814
H 0.294 -0.152 3.145
H -1.233 -0.031 2.235
H 0.078 -4.081 1.093
H 1.262 -4.301 -1.077
H 2.078 -2.280 -2.257
H 2.775 0.152 -1.989
H 1.766 2.257 -2.077
H 0.538 3.758 -0.281
H -1.706 4.342 0.582
H -3.314 0.824 -0.784
H -1.141 0.070 -1.688
H 0.579 0.165 0.915

## CC(C)(C)N(C(=O)O)[C@@H]1CO1, C7H13NO3

Rotational constants (GHz): 1.356, 1.174, 0.768

24
C7H13NO3
C 0.648 1.554 1.038
C -0.154 0.941 -0.109
C -1.645 1.050 0.192
C 0.209 1.703 -1.382
N 0.217 -0.502 -0.244
C -0.181 -1.204 -1.340
O -0.940 -0.817 -2.201
O 0.399 -2.432 -1.410
C 0.886 -1.154 0.833
C 0.393 -2.417 1.367
O 0.188 -1.195 2.077
H 1.720 1.495 0.849
H 0.381 2.607 1.103
H 0.427 1.089 1.995
H -1.924 2.099 0.292
H -1.876 0.537 1.125
H -2.228 0.610 -0.614
H 1.269 1.581 -1.606
H -0.373 1.369 -2.234
H 0.016 2.762 -1.219
H 0.039 -2.814 -2.219
H 1.934 -0.907 0.948
H -0.499 -2.848 0.938
H 1.093 -3.106 1.820